# Conformers (computed, isolated molecules, atoms numbered as in the SMILES, hydrogens last, from a machine-learned potential, ±0.4 kJ/mol)

## CSc1ccc(Cc2ccccc2)cn1

| conformer | shape | relative energy (kJ/mol) |
| --- | --- | --- |
| 1 | C1-S2-C3-C4 178°; C5-C6-C7-C8 55°; C6-C7-C8-C9 -116° | 0.0 |
| 2 | C1-S2-C3-C4 179°; C5-C6-C7-C8 -62°; C6-C7-C8-C9 -66° | 0.2 |
| 3 | C1-S2-C3-C4 -179°; C5-C6-C7-C8 -46°; C6-C7-C8-C9 -59° | 0.2 |
| 4 | C1-S2-C3-C4 180°; C5-C6-C7-C8 -120°; C6-C7-C8-C9 -114° | 3.0 |

## CSc1ccc(OC(C)=O)cn1

| conformer | shape | relative energy (kJ/mol) |
| --- | --- | --- |
| 1 | C1-S2-C3-C4 180°; C5-C6-O7-C8 -56°; C6-O7-C8-C9 -178° | 0.0 |
| 2 | C1-S2-C3-C4 -180°; C5-C6-O7-C8 115°; C6-O7-C8-C9 180° | 1.5 |
| 3 | C1-S2-C3-C4 178°; C5-C6-O7-C8 92°; C6-O7-C8-C9 0° | 18.4 |

## CSc1ccc(OC(C)=O)nc1

| conformer | shape | relative energy (kJ/mol) |
| --- | --- | --- |
| 1 | C1-S2-C3-C4 179°; C5-C6-O7-C8 -63°; C6-O7-C8-C9 -178° | 0.0 |
| 2 | C1-S2-C3-C4 -76°; C5-C6-O7-C8 69°; C6-O7-C8-C9 178° | 2.1 |
| 3 | C1-S2-C3-C4 49°; C5-C6-O7-C8 61°; C6-O7-C8-C9 179° | 3.2 |
| 4 | C1-S2-C3-C4 128°; C5-C6-O7-C8 -80°; C6-O7-C8-C9 -177° | 3.2 |
| 5 | C1-S2-C3-C4 180°; C5-C6-O7-C8 135°; C6-O7-C8-C9 -19° | 11.2 |

## CSc1ccc(SC)nc1

| conformer | shape | relative energy (kJ/mol) |
| --- | --- | --- |
| 1 | C1-S2-C3-C4 -73°; C5-C6-S7-C8 -179° | 0.0 |
| 2 | C1-S2-C3-C4 -90°; C5-C6-S7-C8 179° | 0.2 |
| 3 | C1-S2-C3-C4 -2°; C5-C6-S7-C8 180° | 0.7 |

## CSc1ccc([N+](=O)[O-])nc1

| conformer | shape | relative energy (kJ/mol) |
| --- | --- | --- |
| 1 | C1-S2-C3-C4 180°; C5-C6-N7-O8 1° | 0.0 |
| 2 | C1-S2-C3-C4 0°; C5-C6-N7-O8 180° | 0.5 |

## Cc1ccc(C=O)nc1

| conformer | shape | relative energy (kJ/mol) |
| --- | --- | --- |
| 1 | C4-C5-C6-O7 0° | 0.0 |
| 2 | C4-C5-C6-O7 -180° | 18.1 |